Bond dissociation enthalpies, calculated (gas phase, 298.15 K, machine-learned potential, ±2 kJ/mol)

Cc1ccc2nc(F)[nH]c2c1:

bond: radicals formed | bond dissociation enthalpy (kJ/mol)
- C-F: Cc1ccc2n[c][nH]c2c1 + [F] | 542.9
- C-H: Cc1c[c]c2nc(F)[nH]c2c1 + [H] | 479.6
- C-H: Cc1[c]c2[nH]c(F)nc2cc1 + [H] | 475.8
- C-H: Cc1[c]cc2nc(F)[nH]c2c1 + [H] | 472.5
- C-C: [CH3] + Fc1nc2cc[c]cc2[nH]1 | 432.5
- N-H: Cc1ccc2c(c1)[N]C(F)=N2 + [H] | 391.4
- C-H: [CH2]c1ccc2nc(F)[nH]c2c1 + [H] | 373.2

Cc1ccc2nc(N(C)C)[nH]c2c1:

- C-H: Cc1c[c]c2nc(N(C)C)[nH]c2c1 + [H] | 477.6
- C-H: Cc1[c]c2[nH]c(N(C)C)nc2cc1 + [H] | 473.6
- C-H: Cc1[c]cc2nc(N(C)C)[nH]c2c1 + [H] | 471.7
- C-N: Cc1ccc2n[c][nH]c2c1 + C[N]C | 433.6
- C-C: [CH3] + CN(C)c1nc2cc[c]cc2[nH]1 | 431.3
- C-H: [CH2]N(C)c1nc2ccc(C)cc2[nH]1 + [H] | 381.2
- C-H: [CH2]c1ccc2nc(N(C)C)[nH]c2c1 + [H] | 369.8
- N-H: Cc1ccc2c(c1)[N]C(N(C)C)=N2 + [H] | 342.1
- C-N: C[N]c1nc2ccc(C)cc2[nH]1 + [CH3] | 280.6

Cc1ccc2nc(N)[nH]c2c1:

- C-H: Cc1c[c]c2nc(N)[nH]c2c1 + [H] | 477.9
- C-H: Cc1[c]c2[nH]c(N)nc2cc1 + [H] | 473.9
- C-H: Cc1[c]cc2nc(N)[nH]c2c1 + [H] | 472.0
- C-N: Cc1ccc2n[c][nH]c2c1 + [NH2] | 465.2
- C-C: [CH3] + Nc1nc2cc[c]cc2[nH]1 | 431.3
- C-H: [CH2]c1ccc2nc(N)[nH]c2c1 + [H] | 370.5
- N-H: Cc1ccc2nc([NH])[nH]c2c1 + [H] | 359.1
- N-H: Cc1ccc2c(c1)[N]C(N)=N2 + [H] | 357.9

Cc1ccc2nc(S)[nH]c2c1:

- C-H: Cc1c[c]c2nc(S)[nH]c2c1 + [H] | 478.8
- C-H: Cc1[c]c2[nH]c(S)nc2cc1 + [H] | 475.0
- C-H: Cc1[c]cc2nc(S)[nH]c2c1 + [H] | 472.6
- C-C: [CH3] + Sc1nc2cc[c]cc2[nH]1 | 432.2
- N-H: Cc1ccc2c(c1)[N]C(S)=N2 + [H] | 384.5
- C-S: Cc1ccc2n[c][nH]c2c1 + [SH] | 383.2
- C-H: [CH2]c1ccc2nc(S)[nH]c2c1 + [H] | 371.7
- S-H: Cc1ccc2nc([S])[nH]c2c1 + [H] | 325.4